Acidities, calculated (gas phase, 298.15 K, from a machine-learned potential, ±2 kJ/mol):

CC(C[N+](=O)[O-])N(C)C

| ion formed | atom | deprotonation enthalpy (kJ/mol) |
| --- | --- | --- |
| CC([CH-][N+](=O)[O-])N(C)C | C | 1482 |

CC(=O)c1cccc(C(=O)NCC=O)c1

| ion formed | atom | deprotonation enthalpy (kJ/mol) |
| --- | --- | --- |
| CC(=O)c1cccc(C(=O)[N-]CC=O)c1 | N | 1421 |
| CC(=O)c1cccc(C(=O)N[CH-]C=O)c1 | C | 1434 |
| [CH2-]C(=O)c1cccc(C(=O)NCC=O)c1 | C | 1491 |